# Conformers, computed (isolated molecules, atoms numbered as in the SMILES, hydrogens last, ±0.4 kJ/mol)

## CC(=O)[C@@H]1CCS[C@@]2(NO[Si](C)(C)C)C[C@@H]3[C@]12CC[C@]3(C)F

conformer,shape,relative energy (kJ/mol)
1,C1-C2-C4-C5 -172°; S7-C8-N9-O10 69°; C8-N9-O10-Si11 147°; N9-O10-Si11-C12 60°,0.0
2,C1-C2-C4-C5 -58°; S7-C8-N9-O10 76°; C8-N9-O10-Si11 -141°; N9-O10-Si11-C12 62°; hydrogen bond N9-H···O3 2.23 Å,2.3
3,C1-C2-C4-C5 -55°; S7-C8-N9-O10 75°; C8-N9-O10-Si11 -143°; N9-O10-Si11-C12 61°; hydrogen bond N9-H···O3 2.21 Å,3.8
4,C1-C2-C4-C5 -4°; S7-C8-N9-O10 77°; C8-N9-O10-Si11 144°; N9-O10-Si11-C12 -178°,4.7

## CC(=O)[C@@H]1CCS[C@@]2(NO[Si](C)(C)C)C[C@H]3[C@@]12CC[C@]3(C)F

conformer,shape,relative energy (kJ/mol)
1,C1-C2-C4-C5 -152°; S7-C8-N9-O10 -55°; C8-N9-O10-Si11 -165°; N9-O10-Si11-C12 -59°,0.0
2,C1-C2-C4-C5 -89°; S7-C8-N9-O10 -52°; C8-N9-O10-Si11 -152°; N9-O10-Si11-C12 -65°,5.9
3,C1-C2-C4-C5 -154°; S7-C8-N9-O10 57°; C8-N9-O10-Si11 143°; N9-O10-Si11-C12 -65°,6.7
4,C1-C2-C4-C5 -151°; S7-C8-N9-O10 171°; C8-N9-O10-Si11 -132°; N9-O10-Si11-C12 179°,12.8
5,C1-C2-C4-C5 -145°; S7-C8-N9-O10 64°; C8-N9-O10-Si11 140°; N9-O10-Si11-C12 -62°,18.3